**Computed reaction enthalpies from bond strengths (isolated molecules, 298.15 K, bond dissociation enthalpies in kJ/mol, from a machine-learned potential, ±3 kJ/mol)**

COC(=O)CCc1cccc(-c2ccccc2)c1 + hydrogen chloride, Cl → COC(=O)CCc1cccc(-c2cccc(Cl)c2)c1 + hydrogen, [H][H]
Broken: C-H in COC(=O)CCc1cccc(-c2ccccc2)c1 470.8, Cl-H in hydrogen chloride, Cl 431.1
Formed: C-Cl in COC(=O)CCc1cccc(-c2cccc(Cl)c2)c1 406.1, H-H in hydrogen, [H][H] 435.4
ΔH = 901.9 - 841.5 = 60.4 kJ/mol